## Electron affinities of radicals (calculated, isolated molecules, 298.15 K, from a machine-learned potential, ±1.9 kJ/mol)

radical: anion; electron affinity (kJ/mol)
[O]N1CCC(CO)C1: [O-]N1CCC(CO)C1; 132
[O]CC1CCN(O)C1: [O-]CC1CCN(O)C1; 197